Conformers (calculated, isolated molecules, atoms numbered as in the SMILES, hydrogens last, machine-learned potential, ±0.1 kcal/mol):

CC#C[C@H]1CC[C@H](Cc2ccccc2)C1

| conformer | shape | energy above the lowest (kcal/mol) |
| --- | --- | --- |
| 1 | C6-C7-C8-C9 64°; C7-C8-C9-C10 -99° | 0.00 |
| 2 | C6-C7-C8-C9 64°; C7-C8-C9-C10 77° | 0.01 |
| 3 | C6-C7-C8-C9 65°; C7-C8-C9-C10 -98° | 0.03 |
| 4 | C6-C7-C8-C9 64°; C7-C8-C9-C10 80° | 0.04 |
| 5 | C6-C7-C8-C9 179°; C7-C8-C9-C10 100° | 0.07 |

CC#C[C@H]1CC[C@@H](Cc2ccccc2)C1

| conformer | shape | energy above the lowest (kcal/mol) |
| --- | --- | --- |
| 1 | C6-C7-C8-C9 -178°; C7-C8-C9-C10 -100° | 0.00 |
| 2 | C6-C7-C8-C9 -179°; C7-C8-C9-C10 77° | 0.02 |
| 3 | C6-C7-C8-C9 -176°; C7-C8-C9-C10 84° | 0.09 |
| 4 | C6-C7-C8-C9 -61°; C7-C8-C9-C10 103° | 0.10 |
| 5 | C6-C7-C8-C9 -64°; C7-C8-C9-C10 -80° | 0.39 |

C#CC/C=C\[C@H](O)c1ccc(N)cc1

| conformer | shape | energy above the lowest (kcal/mol) |
| --- | --- | --- |
| 1 | C2-C3-C4-C5 -101°; C4-C5-C6-O7 -131°; C5-C6-O7-H21 -170°; C5-C6-C8-C9 -93°; C10-C11-N12-H24 156° | 0.00 |
| 2 | C2-C3-C4-C5 62°; C4-C5-C6-O7 -102°; C5-C6-O7-H21 61°; C5-C6-C8-C9 -92°; C10-C11-N12-H24 -156° | 0.00 |
| 3 | C2-C3-C4-C5 -107°; C4-C5-C6-O7 -129°; C5-C6-O7-H21 54°; C5-C6-C8-C9 -59°; C10-C11-N12-H24 157° | 0.02 |
| 4 | C2-C3-C4-C5 -99°; C4-C5-C6-O7 -131°; C5-C6-O7-H21 -171°; C5-C6-C8-C9 84°; C10-C11-N12-H24 27° | 0.08 |
| 5 | C2-C3-C4-C5 118°; C4-C5-C6-O7 -114°; C5-C6-O7-H21 50°; C5-C6-C8-C9 101°; C10-C11-N12-H24 -156° | 0.30 |

CC(C)/C=C/C=C\C=C/c1ccc(F)cc1

| conformer | shape | energy above the lowest (kcal/mol) |
| --- | --- | --- |
| 1 | C1-C2-C4-C5 118°; C4-C5-C6-C7 179°; C6-C7-C8-C9 172°; C8-C9-C10-C11 144° | 0.00 |
| 2 | C1-C2-C4-C5 -123°; C4-C5-C6-C7 -179°; C6-C7-C8-C9 -172°; C8-C9-C10-C11 38° | 0.23 |
| 3 | C1-C2-C4-C5 0°; C4-C5-C6-C7 -179°; C6-C7-C8-C9 -173°; C8-C9-C10-C11 -144° | 0.24 |
| 4 | C1-C2-C4-C5 -119°; C4-C5-C6-C7 -170°; C6-C7-C8-C9 47°; C8-C9-C10-C11 28° | 1.53 |
| 5 | C1-C2-C4-C5 114°; C4-C5-C6-C7 170°; C6-C7-C8-C9 -48°; C8-C9-C10-C11 -36° | 1.86 |

CC(C)/C=C/C=C\C=C\c1ccc(F)cc1

| conformer | shape | energy above the lowest (kcal/mol) |
| --- | --- | --- |
| 1 | C1-C2-C4-C5 -120°; C4-C5-C6-C7 179°; C6-C7-C8-C9 180°; C8-C9-C10-C11 -178° | 0.00 |
| 2 | C1-C2-C4-C5 1°; C4-C5-C6-C7 179°; C6-C7-C8-C9 -179°; C8-C9-C10-C11 -174° | 0.22 |
| 3 | C1-C2-C4-C5 -118°; C4-C5-C6-C7 -42°; C6-C7-C8-C9 174°; C8-C9-C10-C11 -177° | 2.70 |
| 4 | C1-C2-C4-C5 -116°; C4-C5-C6-C7 -41°; C6-C7-C8-C9 173°; C8-C9-C10-C11 -8° | 2.73 |

CO[C@H]1C[C@H]([C@H](NC(=O)c2ccccn2)c2cccnc2)CCS1

| conformer | shape | energy above the lowest (kcal/mol) |
| --- | --- | --- |
| 1 | C1-O2-C3-C4 166°; C4-C5-C6-N7 178°; C5-C6-N7-C8 141°; C6-N7-C8-O9 -7°; N7-C8-C10-C11 178°; O2 on C3 axial; C6 on C5 equatorial | 0.00 |
| 2 | C1-O2-C3-C4 167°; C4-C5-C6-N7 66°; C5-C6-N7-C8 79°; C6-N7-C8-O9 0°; N7-C8-C10-C11 -179°; O2 on C3 axial; C6 on C5 equatorial | 0.42 |
| 3 | C1-O2-C3-C4 167°; C4-C5-C6-N7 -171°; C5-C6-N7-C8 -53°; C6-N7-C8-O9 6°; N7-C8-C10-C11 -179°; O2 on C3 axial; C6 on C5 equatorial | 1.79 |
| 4 | C1-O2-C3-C4 75°; C4-C5-C6-N7 -62°; C5-C6-N7-C8 108°; C6-N7-C8-O9 2°; N7-C8-C10-C11 -179°; O2 on C3 axial; C6 on C5 equatorial | 3.05 |
| 5 | C1-O2-C3-C4 168°; C4-C5-C6-N7 63°; C5-C6-N7-C8 82°; C6-N7-C8-O9 3°; N7-C8-C10-C11 -177°; O2 on C3 axial; C6 on C5 equatorial | 3.65 |